# Computed bond dissociation enthalpies (isolated molecules, 298.15 K, machine-learned potential, ±1.9 kJ/mol)

## N#CC(CC=O)C(F)F

bond,radicals formed,bond dissociation enthalpy (kJ/mol)
C-F,N#CC([CH]F)CC=O + fluorine atom ([F]),504.8
C-C,[C]#N + O=CC[CH]C(F)F,486.1
C-H,N#CC(CC=O)[C](F)F + hydrogen atom ([H]),430.7
C-H,N#C[C](CC=O)C(F)F + hydrogen atom ([H]),393.1
C-H,N#CC([CH]C=O)C(F)F + hydrogen atom ([H]),391.8
C-H,N#CC(C[C]=O)C(F)F + hydrogen atom ([H]),379.8
C-C,[CH2]C(C#N)C(F)F + formyl radical ([CH]=O),351.3
C-C,N#C[CH]CC=O + F[CH]F,351.0
C-C,N#C[CH]C(F)F + [CH2]C=O,322.0

## N#CC(CF)C(N)=O

bond,radicals formed,bond dissociation enthalpy (kJ/mol)
N-H,N#CC(CF)C([NH])=O + hydrogen atom ([H]),485.0
C-C,[C]#N + NC(=O)[CH]CF,472.5
C-F,[CH2]C(C#N)C(N)=O + fluorine atom ([F]),469.6
C-N,N#CC([C]=O)CF + amino radical ([NH2]),435.7
C-H,N#CC([CH]F)C(N)=O + hydrogen atom ([H]),426.1
C-H,N#C[C](CF)C(N)=O + hydrogen atom ([H]),373.8
C-C,N#C[CH]C(N)=O + [CH2]F,337.3
C-C,N#C[CH]CF + N[C]=O,331.8

## N#CC(CF)CCl

bond,radicals formed,bond dissociation enthalpy (kJ/mol)
C-C,[C]#N + FC[CH]CCl,484.8
C-F,[CH2]C(C#N)CCl + fluorine atom ([F]),470.1
C-H,N#CC([CH]F)CCl + hydrogen atom ([H]),424.9
C-H,N#CC([CH]Cl)CF + hydrogen atom ([H]),414.0
C-H,N#C[C](CF)CCl + hydrogen atom ([H]),384.4
C-Cl,[CH2]C(C#N)CF + chlorine atom ([Cl]),351.3
C-C,N#C[CH]CCl + [CH2]F,348.0
C-C,N#C[CH]CF + [CH2]Cl,336.1

## N#CC(CN)CBr

bond,radicals formed,bond dissociation enthalpy (kJ/mol)
C-C,[C]#N + NC[CH]CBr,485.2
N-H,N#CC(C[NH])CBr + hydrogen atom ([H]),422.3
C-H,N#CC([CH]Br)CN + hydrogen atom ([H]),418.1
C-H,N#CC([CH]N)CBr + hydrogen atom ([H]),388.3
C-H,N#C[C](CN)CBr + hydrogen atom ([H]),379.1
C-N,[CH2]C(C#N)CBr + amino radical ([NH2]),371.5
C-C,N#C[CH]CN + [CH2]Br,340.7
C-C,N#C[CH]CBr + [CH2]N,317.4
C-Br,[CH2]C(C#N)CN + bromine atom ([Br]),297.5

## N#CC(CS)B(O)O

bond,radicals formed,bond dissociation enthalpy (kJ/mol)
B-O,N#CC([B]O)CS + hydroxyl radical ([OH]),637.9
O-H,N#CC(CS)B([O])O + hydrogen atom ([H]),496.3
C-C,[C]#N + OB(O)[CH]CS,483.2
C-B,N#C[CH]CS + O[B]O,408.4
C-H,N#CC([CH]S)B(O)O + hydrogen atom ([H]),397.5
S-H,N#CC(C[S])B(O)O + hydrogen atom ([H]),369.3
C-H,N#C[C](CS)B(O)O + hydrogen atom ([H]),367.5
C-S,[CH2]C(C#N)B(O)O + sulfanyl radical ([SH]),315.6
C-C,N#C[CH]B(O)O + [CH2]S,304.9

## N#CC(Cl)C[SiH3]

bond,radicals formed,bond dissociation enthalpy (kJ/mol)
C-C,[C]#N + [SiH3]C[CH]Cl,461.5
C-H,N#CC(Cl)[CH][SiH3] + hydrogen atom ([H]),413.4
Si-H,N#CC(Cl)C[SiH2] + hydrogen atom ([H]),387.1
C-H,N#C[C](Cl)C[SiH3] + hydrogen atom ([H]),362.7
C-Si,[CH2]C(Cl)C#N + [SiH3],360.5
C-C,N#C[CH]Cl + [CH2][SiH3],325.9
C-Cl,N#C[CH]C[SiH3] + chlorine atom ([Cl]),289.5

## N#CC(F)CC(=O)O

bond,radicals formed,bond dissociation enthalpy (kJ/mol)
C-C,[C]#N + O=C(O)C[CH]F,480.4
O-H,N#CC(F)CC([O])=O + hydrogen atom ([H]),468.5
C-O,N#CC(F)C[C]=O + hydroxyl radical ([OH]),462.7
C-F,N#C[CH]CC(=O)O + fluorine atom ([F]),418.4
C-H,N#CC(F)[CH]C(=O)O + hydrogen atom ([H]),410.6
C-C,[CH2]C(F)C#N + O=[C]O,389.7
C-H,N#C[C](F)CC(=O)O + hydrogen atom ([H]),388.2
C-C,N#C[CH]F + [CH2]C(=O)O,333.0

## N#CC(F)CCl

bond,radicals formed,bond dissociation enthalpy (kJ/mol)
C-C,[C]#N + F[CH]CCl,467.6
C-F,N#C[CH]CCl + fluorine atom ([F]),417.6
C-H,N#CC(F)[CH]Cl + hydrogen atom ([H]),410.3
C-H,N#C[C](F)CCl + hydrogen atom ([H]),382.1
C-Cl,[CH2]C(F)C#N + chlorine atom ([Cl]),348.2
C-C,N#C[CH]F + [CH2]Cl,336.2